Enthalpies of isomers (computed, isolated molecules, 298.15 K)

C16H19N (±1.1 kJ/mol):

isomer	ΔH relative to the lowest isomer listed (kJ/mol)
C(#C[C@H]1CCC[C@@H]2NCC[C@H]12)c1ccccc1	0
C(#C[C@H]1CCC[C@H]2NCC[C@H]12)c1ccccc1	0
C(#C[C@H]1CCC[C@@H]2NCC[C@@H]12)c1ccccc1	0
C(#C[C@H]1CCC[C@H]2NCC[C@@H]12)c1ccccc1	2

C7H10O3 (±0.8 kJ/mol):

isomer	ΔH relative to the lowest isomer listed (kJ/mol)
O=C[C@H]1CCC[C@@H](C=O)O1	0
O=C[C@H]1CCC[C@H](C=O)O1	5

C11H14O (±0.9 kJ/mol):

isomer	ΔH relative to the lowest isomer listed (kJ/mol)
CC/C(O)=C/c1ccc(C)cc1	0
CC/C(O)=C\c1ccc(C)cc1	8

C5H7NO2 (±1.5 kJ/mol):

isomer	ΔH relative to the lowest isomer listed (kJ/mol)
C[C@H](CC#N)C(=O)O	0
CCOc1ccon1	221
O=[N+]([O-])C1=CCCC1	344

C7H13NO (±0.8 kJ/mol):

isomer	ΔH relative to the lowest isomer listed (kJ/mol)
CC/C(CC(C)=O)=N\C	0
CC/C(CC(C)=O)=N/C	2

C16H27NO3S (±4 kJ/mol):

isomer	ΔH relative to the lowest isomer listed (kJ/mol)
C=C[C@H]1S[C@@]2(O)CCC[C@H]2[C@@H]1CN[C@@]1(O)COC[C@H](C)C1	0
C=C[C@]12CC[C@H](NS(=O)(=O)C3CCCCC3)CO[C@H]1CC2	69
CC[C@H]1CC[C@H]2[C@H]3CCCC[C@@H]3O[C@H](/C(=N\O)OC)[C@H]2S1	82